**Vibrations of CN(C)COC(=O)CCc1ccccc1, C12H17NO2, calculated (isolated molecules, harmonic)**

Frequencies (harmonic, cm-1): 24, 37, 50, 76, 80, 97, 156, 179, 230, 246, 265, 273, 337, 353, 394, 409, 414, 472, 496, 546, 581, 628, 643, 689, 710, 760, 782, 844, 859, 862, 881, 923, 969, 987, 994, 1005, 1020, 1039, 1051, 1064, 1077, 1099, 1105, 1125, 1167, 1175, 1191, 1200, 1223, 1237, 1240, 1265, 1331, 1352, 1357, 1375, 1377, 1386, 1421, 1446, 1468, 1475, 1484, 1486, 1494, 1500, 1510, 1513, 1529, 1534, 1632, 1654, 1784, 2987, 2989, 3050, 3059, 3082, 3084, 3100, 3106, 3123, 3124, 3134, 3164, 3172, 3179, 3188, 3196, 3207
Zero-point energy: 172.4 kcal/mol
Entropy at 298.15 K (vibrations below 60 cm^-1 counted as 60): 512.0 J/(mol K)
Rotational constants (GHz): 0.798, 0.491, 0.384